# Conformers, calculated (isolated molecules, atoms numbered as in the SMILES, hydrogens last, ±0.4 kJ/mol)

## S=CCC1CCC1

{"conformer": "1", "shape": "S1-C2-C3-C4 111°; C2-C3-C4-C5 -173°", "relative_energy_kj_per_mol": 0.00}
{"conformer": "2", "shape": "S1-C2-C3-C4 113°; C2-C3-C4-C5 173°", "relative_energy_kj_per_mol": 1.25}
{"conformer": "3", "shape": "S1-C2-C3-C4 -111°; C2-C3-C4-C5 74°", "relative_energy_kj_per_mol": 2.67}
{"conformer": "4", "shape": "S1-C2-C3-C4 115°; C2-C3-C4-C5 172°", "relative_energy_kj_per_mol": 4.92}
{"conformer": "5", "shape": "S1-C2-C3-C4 -115°; C2-C3-C4-C5 55°", "relative_energy_kj_per_mol": 5.18}

## C=CC[C@@H](C)CS

{"conformer": "1", "shape": "C1-C2-C3-C4 123°; C2-C3-C4-C5 178°; C3-C4-C6-S7 -61°; C4-C6-S7-H19 80°", "relative_energy_kj_per_mol": 0.00}
{"conformer": "2", "shape": "C1-C2-C3-C4 120°; C2-C3-C4-C5 173°; C3-C4-C6-S7 171°; C4-C6-S7-H19 72°", "relative_energy_kj_per_mol": 1.95}
{"conformer": "3", "shape": "C1-C2-C3-C4 -119°; C2-C3-C4-C5 66°; C3-C4-C6-S7 64°; C4-C6-S7-H19 67°", "relative_energy_kj_per_mol": 2.00}
{"conformer": "4", "shape": "C1-C2-C3-C4 120°; C2-C3-C4-C5 171°; C3-C4-C6-S7 171°; C4-C6-S7-H19 -69°", "relative_energy_kj_per_mol": 2.31}
{"conformer": "5", "shape": "C1-C2-C3-C4 -121°; C2-C3-C4-C5 -66°; C3-C4-C6-S7 62°; C4-C6-S7-H19 -78°", "relative_energy_kj_per_mol": 2.38}